**Calculated proton affinities of Oc1cc(Br)on1 (isolated molecules, 298.15 K, from a machine-learned potential, ±1.8 kJ/mol)**

ion formed: atom; proton affinity (kJ/mol)
- Oc1cc(Br)o[nH+]1: N; 843
- [OH2+]c1cc(Br)on1: O; 663